Geometry (computed, gas phase, Å, at the energy minimum)

25
C6H15NO3
H -1.63 1.97 0.67
H 3.07 0.15 -2.10
H 3.00 -1.60 -2.26
O 3.65 -0.97 -0.46
C -2.26 -0.22 1.52
C 2.81 -0.77 -1.58
H 1.36 1.40 1.18
N -3.22 0.59 0.77
H 1.17 1.39 -1.14
C -0.54 0.63 -0.15
C 0.94 0.54 -0.50
O 1.71 0.64 0.70
C -1.04 -0.56 0.67
H -1.95 0.37 2.38
O -0.68 1.85 0.55
H 1.11 -1.61 -0.58
H -2.69 -1.15 1.92
H -1.28 -1.38 -0.01
H 0.73 -0.82 -2.12
H -1.10 0.68 -1.09
C 1.33 -0.74 -1.21
H 3.35 -0.35 0.22
H -4.04 0.79 1.33
H -3.55 0.08 -0.04
H -0.25 -0.91 1.34

Structure: NCC[C@@H](O)[C@@H](O)CCO

24
C9H13NS
H -2.24 -0.01 0.60
C -1.54 -2.38 2.53
S -1.93 -2.58 0.79
H 1.01 -2.57 0.11
H -2.26 -2.99 3.07
C 0.36 2.24 -2.24
H -0.90 -1.56 -1.03
H 0.70 0.17 -1.55
H -1.52 1.92 -0.35
N -1.27 -0.02 0.35
H -1.65 -1.34 2.84
H 0.27 2.01 -3.31
C 2.82 3.18 -1.80
C 1.71 2.77 -2.00
H -0.37 3.03 -2.03
C -0.92 1.02 -0.50
H 2.34 -1.07 1.50
C 1.33 -0.81 1.22
H 0.93 0.13 1.57
C -0.81 -1.36 0.05
H 3.80 3.54 -1.61
C 0.06 1.03 -1.41
H -0.53 -2.72 2.75
C 0.60 -1.62 0.46

Structure: C#CC/C=C/N[C@@H](C=C)SC